One bond to hydrogen stretched or pressed: calculated positions (Å) and forces (eV/Å, ±0.009); atoms in the order of the SMILES, hydrogens last

| molecule | bond | relaxed length (Å) | length (Å) | force on H, away from its neighbour (eV/Å) | energy above the relaxed shape (eV) |
| --- | --- | --- | --- | --- | --- |
| CO/C(Cc1ccncc1)=N/CCl | C1–H14 | 1.083 | 1.409 | -4.662 | 1.022 |
| Cc1ccc([C@H]2C[C@@H]2/C=C\CCO)cc1 | C15–H33 | 1.083 | 0.952 | 6.608 | 0.377 |
| CC(=O)ONCBr | C6–H12 | 1.084 | 1.301 | -4.096 | 0.544 |

# CO/C(Cc1ccncc1)=N/CCl

24
positions, forces
C -0.651 0.600 3.323 -1.511 -2.386 2.509
O -1.126 0.079 2.078 -0.056 -0.113 0.320
C -0.730 0.741 0.982 0.040 0.044 -0.004
C -1.255 0.086 -0.269 -0.019 -0.031 0.037
C -0.220 -0.802 -0.916 0.030 0.001 -0.030
C 0.516 -1.723 -0.175 -0.006 -0.014 0.042
C 1.450 -2.520 -0.823 -0.008 0.026 -0.026
N 1.696 -2.462 -2.136 0.004 -0.016 0.023
C 0.987 -1.578 -2.838 0.005 0.005 -0.047
C 0.031 -0.734 -2.282 -0.011 -0.005 0.039
N 0.010 1.770 1.085 0.005 0.014 0.016
C 0.430 2.408 -0.127 -0.003 0.032 0.016
Cl -0.850 3.492 -0.794 0.010 -0.013 0.007
H -1.187 -0.251 4.310 1.783 2.829 -3.248
H 0.436 0.590 3.346 -0.084 -0.219 0.181
H -0.995 1.622 3.458 -0.168 -0.148 0.195
H -1.578 0.854 -0.969 -0.006 0.008 -0.008
H -2.125 -0.509 0.008 0.004 0.012 -0.005
H 0.364 -1.820 0.893 0.005 -0.002 -0.024
H 2.032 -3.239 -0.263 0.004 -0.012 0.009
H 1.194 -1.538 -3.900 -0.003 0.001 0.021
H -0.505 -0.035 -2.908 -0.006 0.009 -0.012
H 0.681 1.717 -0.930 0.005 -0.012 -0.006
H 1.272 3.058 0.079 -0.012 -0.010 -0.003

# Cc1ccc([C@H]2C[C@@H]2/C=C\CCO)cc1

33
positions, forces
C 1.067 1.545 4.952 0.002 -0.022 0.008
C 0.606 0.804 3.729 0.054 -0.087 -0.094
C 1.511 0.099 2.933 0.030 0.029 0.047
C 1.081 -0.610 1.821 0.021 -0.022 -0.036
C -0.269 -0.640 1.464 -0.027 0.001 0.016
C -0.686 -1.408 0.259 0.014 -0.006 -0.014
C -1.949 -1.104 -0.480 -0.010 0.018 -0.003
C -0.620 -0.744 -1.105 -0.007 0.013 0.003
C -0.143 -1.522 -2.259 -0.002 0.002 0.014
C 0.588 -1.066 -3.285 -0.003 0.003 -0.018
C 1.030 0.352 -3.489 0.015 -0.007 0.017
C 0.058 1.104 -4.393 -0.013 0.005 0.005
O -1.228 1.213 -3.811 0.006 0.008 -0.009
C -1.173 0.058 2.259 0.114 -0.033 -0.044
C -0.740 0.773 3.373 4.276 -3.177 -3.532
H 0.423 2.397 5.162 -0.008 0.018 0.007
H 2.086 1.909 4.830 -0.012 0.003 -0.006
H 1.052 0.895 5.828 0.001 0.009 -0.011
H 2.564 0.112 3.186 -0.012 -0.008 -0.011
H 1.801 -1.143 1.211 -0.015 0.010 0.013
H -0.384 -2.448 0.259 0.002 -0.012 -0.004
H -2.562 -0.284 -0.137 0.003 -0.007 0.001
H -2.491 -1.932 -0.910 -0.006 -0.007 -0.001
H -0.379 0.309 -1.089 0.002 -0.003 0.000
H -0.421 -2.572 -2.257 0.003 -0.004 -0.001
H 0.843 -1.768 -4.071 0.006 0.002 0.002
H 1.103 0.882 -2.540 0.001 -0.002 -0.010
H 2.020 0.368 -3.951 -0.012 -0.004 0.004
H 0.404 2.124 -4.551 -0.002 0.004 -0.001
H -0.001 0.611 -5.369 0.005 -0.006 -0.003
H -1.505 0.326 -3.563 0.003 -0.007 -0.002
H -2.226 0.043 2.015 -0.013 0.002 0.002
H -1.375 1.247 3.901 -4.411 3.288 3.661

# CC(=O)ONCBr

13
positions, forces
C 0.197 0.073 2.260 0.003 0.021 0.007
C -0.238 -0.507 0.954 -0.016 0.006 -0.004
O -1.235 -1.145 0.744 -0.017 -0.008 -0.006
O 0.675 -0.228 -0.011 0.032 0.077 0.003
N 0.297 -0.722 -1.297 -0.097 -0.116 -0.225
C 0.183 0.384 -2.174 -1.070 -1.201 -3.291
Br -1.215 1.700 -1.693 0.041 -0.057 -0.027
H 0.255 1.156 2.171 -0.004 -0.011 0.001
H 1.186 -0.296 2.518 0.012 -0.003 0.003
H -0.519 -0.201 3.025 0.002 -0.004 -0.002
H -0.604 -1.178 -1.142 0.016 0.003 -0.011
H -0.141 -0.060 -3.353 1.103 1.320 3.719
H 1.104 0.951 -2.197 -0.002 -0.029 -0.166